Calculated reaction enthalpies from bond strengths (gas phase, 298.15 K, bond dissociation enthalpies in kcal/mol, ±0.6 kcal/mol)

C#Cc1cc(SC)cc(C(C)C)c1 + N (ammonia) → CSN + C#Cc1cccc(C(C)C)c1: ΔH 14.0 kcal/mol
  broken: S-C in C#Cc1cc(SC)cc(C(C)C)c1 86.6, N-H in N (ammonia) 107.2
  formed: S-N in CSN 67.1, C-H in C#Cc1cccc(C(C)C)c1 112.7